**Reaction thermochemistry (computed, gas phase, 298.15 K, from a machine-learned potential, ±0.03 eV)**

reaction: heat of reaction (eV); Gibbs energy of reaction (eV); log10 K
COc1cc(C)ccn1 + ClCl ⇌ COc1cc(CCl)ccn1 + Cl: -1.124; -1.086; 18.4
COc1cc(C)ccn1 + ClCl ⇌ COc1cc(C)c(Cl)cn1 + Cl: -1.253; -1.210; 20.4
COc1cc(C)ccn1 + O[N+](=O)[O-] ⇌ COc1cc(C)c([N+](=O)[O-])cn1 + O: -1.209; -1.118; 18.9
COc1cc(C)ccn1 + ClCl ⇌ COc1nccc(C)c1Cl + Cl: -1.206; -1.164; 19.7
CSC(O)C(=O)CO + OO ⇌ CS(=O)C(O)C(=O)CO + O: -2.339; -2.247; 38.0
CSC(O)C(=O)CO + O ⇌ CSC(O)C(O)(O)CO: -0.345; 0.159; -2.7
CSC(O)C(=O)CO + CO ⇌ COC(O)(CO)C(O)SC: -0.297; 0.277; -4.7
CSC(O)C(=O)CO ⇌ CSC(O)C(=O)C=O + [H][H]: 1.041; 0.652; -11.0
NCOC[N+](=O)[O-] + ClCl ⇌ NC(Cl)OC[N+](=O)[O-] + Cl: -1.390; -1.352; 22.9
NCOC[N+](=O)[O-] + ClCl ⇌ NCOC(Cl)[N+](=O)[O-] + Cl: -1.149; -1.110; 18.8
NCOC[N+](=O)[O-] + 3 [H][H] ⇌ NCOCN + 2 O: -4.642; -4.481; 75.7
C=CCC(C#N)C[Si](C)(C)C + BrBr ⇌ C[Si](C)(C)CC(C#N)CC(Br)CBr: -1.255; -0.719; 12.1
C=CCC(C#N)C[Si](C)(C)C + C ⇌ C=C + CCC(C#N)C[Si](C)(C)C: 0.200; 0.162; -2.7
C=CCC(C#N)C[Si](C)(C)C + ClCl ⇌ C=CCC(Cl)(C#N)C[Si](C)(C)C + Cl: -1.152; -1.107; 18.7
C=CCC(C#N)C[Si](C)(C)C + O ⇌ CC(O)CC(C#N)C[Si](C)(C)C: -0.587; -0.095; 1.6
COC(=N)CC(F)F + ClCl ⇌ COC(=N)C(Cl)C(F)F + Cl: -1.068; -1.032; 17.4
COC(=N)CC(F)F + [H][H] ⇌ COC(N)CC(F)F: -0.634; -0.262; 4.4
COC(=N)CC(F)F + ClCl ⇌ N=C(CC(F)F)OCCl + Cl: -1.185; -1.169; 19.8
COC(=N)CC(F)F + C ⇌ CC(F)F + COC(C)=N: -0.003; -0.098; 1.7
O=[N+]([O-])CCCCCF + 3 [H][H] ⇌ NCCCCCF + 2 O: -4.414; -4.297; 72.6
O=[N+]([O-])CCCCCF + ClCl ⇌ O=[N+]([O-])CCC(Cl)CCF + Cl: -1.327; -1.301; 22.0
O=[N+]([O-])CCCCCF + ClCl ⇌ O=[N+]([O-])CC(Cl)CCCF + Cl: -1.256; -1.251; 21.1
O=[N+]([O-])CCCCCF + C ⇌ CCCCC[N+](=O)[O-] + CF: 0.256; 0.169; -2.8
COP(=O)(O)OCOc1ccccc1 + ClCl ⇌ O=P(O)(OCCl)OCOc1ccccc1 + Cl: -1.185; -1.118; 18.9
COP(=O)(O)OCOc1ccccc1 + O[N+](=O)[O-] ⇌ COP(=O)(O)OCOc1ccccc1[N+](=O)[O-] + O: -1.231; -1.115; 18.8
COP(=O)(O)OCOc1ccccc1 + O[N+](=O)[O-] ⇌ COP(=O)(O)OCOc1ccc([N+](=O)[O-])cc1 + O: -1.336; -1.264; 21.4
COP(=O)(O)OCOc1ccccc1 + O ⇌ CO + O=P(O)(O)OCOc1ccccc1: 0.129; 0.087; -1.5
COC1CCCC(F)O1 + ClCl ⇌ COC1CCCC(F)(Cl)O1 + Cl: -1.386; -1.347; 22.8
COC1CCCC(F)O1 + ClCl ⇌ COC1CCC(Cl)C(F)O1 + Cl: -1.250; -1.222; 20.7
C=CCC(=C=O)C(N)=O + Br ⇌ CC(Br)CC(=C=O)C(N)=O: -0.911; -0.458; 7.7
C=CCC(=C=O)C(N)=O + O ⇌ C=CCC(=C=O)C(=O)O + N: -0.015; -0.033; 0.6
C=CCC(=C=O)C(N)=O + Cl ⇌ NC(=O)C(=C=O)CCCCl: -0.702; -0.245; 4.1
C=CCC(=C=O)C(N)=O + O ⇌ NC(=O)C(=C=O)CCCO: -0.524; -0.014; 0.2
C[Si](C)(C)CN1CNC(O)(F)C1 ⇌ C[Si](C)(C)CN1C=C(F)NC1 + O: 1.233; 0.738; -12.5
C[Si](C)(C)CN1CNC(O)(F)C1 + ClCl ⇌ C[Si](C)(C)CN1CNC(O)(F)C1Cl + Cl: -1.453; -1.426; 24.1
C[Si](C)(C)CN1CNC(O)(F)C1 + ClCl ⇌ C[Si](C)(C)C(Cl)N1CNC(O)(F)C1 + Cl: -1.531; -1.495; 25.3
CC(C)(C)CC(=O)Br + C ⇌ CC(=O)Br + CC(C)(C)C: 0.094; 0.049; -0.8
CC(C)(C)CC(=O)Br + Cl ⇌ CC(C)(C)CC(=O)Cl + Br: 0.050; 0.049; -0.8
CC(C)(C)CC(=O)Br + ClCl ⇌ CC(C)(CCl)CC(=O)Br + Cl: -1.250; -1.217; 20.6
CC(C)(C)CC(=O)Br + ClCl ⇌ CC(C)(C)C(Cl)C(=O)Br + Cl: -1.042; -1.010; 17.1
CN(C)CNC(=O)C(N)C(N)=O + O ⇌ CN(C)CNC(=O)C(N)C(=O)O + N: 0.141; 0.150; -2.5
CN(C)CNC(=O)C(N)C(N)=O + ClCl ⇌ CN(C)C(Cl)NC(=O)C(N)C(N)=O + Cl: -1.404; -1.389; 23.5
CN(C)CNC(=O)C(N)C(N)=O + C ⇌ CC(N)=O + CN(C)CNC(=O)CN: 0.446; 0.241; -4.1
CN(C)CNC(=O)C(N)C(N)=O + C ⇌ CC(N)C(=O)NCN(C)C + NC=O: 0.563; 0.419; -7.1